Computed positions (bohr) and forces (hartree/bohr, ±0.00018), a distorted molecule. Atoms in the order of the SMILES, hydrogens last

[SiH3]C/C=C/c1ccc(Cl)cc1

Energy above the relaxed shape: 0.0382 hartree

| atom | x (bohr) | y (bohr) | z (bohr) | Fx (hartree/bohr) | Fy (hartree/bohr) | Fz (hartree/bohr) |
| --- | --- | --- | --- | --- | --- | --- |
| Si1 | -0.697 | -7.095 | -2.142 | -0.0079 | 0.0105 | -0.0079 |
| C2 | 1.646 | -4.509 | -2.837 | -0.0389 | 0.0276 | -0.0486 |
| C3 | 1.337 | -2.287 | -1.163 | 0.0390 | -0.0478 | 0.0613 |
| C4 | 0.284 | -0.099 | -1.573 | -0.0172 | 0.0018 | -0.0695 |
| C5 | -0.118 | 1.917 | 0.069 | 0.0151 | 0.0206 | 0.0910 |
| C6 | -0.591 | 4.336 | -0.666 | -0.0011 | 0.0394 | -0.0482 |
| C7 | -0.825 | 6.428 | 0.979 | -0.0153 | -0.0196 | -0.0576 |
| C8 | -0.765 | 6.002 | 3.503 | -0.0080 | 0.0542 | -0.0013 |
| Cl9 | -1.109 | 8.535 | 5.448 | -0.0050 | 0.0185 | 0.0156 |
| C10 | -0.373 | 3.752 | 4.498 | 0.0332 | -0.0967 | -0.0489 |
| C11 | 0.181 | 1.689 | 2.741 | -0.0300 | 0.0309 | 0.0140 |
| H12 | -0.213 | -9.290 | -3.783 | 0.0005 | -0.0014 | 0.0003 |
| H13 | -0.447 | -7.809 | 0.517 | -0.0016 | -0.0024 | 0.0044 |
| H14 | -3.312 | -6.095 | -2.698 | 0.0102 | -0.0049 | 0.0043 |
| H15 | 1.234 | -3.777 | -4.836 | 0.0006 | -0.0140 | 0.0212 |
| H16 | 3.484 | -5.234 | -3.028 | 0.0283 | -0.0084 | 0.0087 |
| H17 | 2.101 | -2.687 | 0.819 | -0.0117 | 0.0087 | -0.0247 |
| H18 | -0.334 | 0.299 | -3.532 | 0.0017 | -0.0042 | 0.0084 |
| H19 | -0.601 | 4.630 | -2.791 | -0.0056 | 0.0034 | 0.0285 |
| H20 | -1.428 | 8.183 | 0.091 | 0.0089 | 0.0003 | 0.0102 |
| H21 | -0.209 | 3.389 | 6.418 | 0.0002 | -0.0026 | 0.0315 |
| H22 | 0.492 | -0.120 | 3.540 | 0.0049 | -0.0139 | 0.0072 |

Bond to hydrogen, length, relaxed length, force on H away from its neighbour:
Si1–H12 2.783 2.790 0.0010
Si1–H13 2.765 2.792 0.0047
Si1–H14 2.854 2.789 -0.0119
C2–H15 2.168 2.063 -0.0244
C2–H16 1.985 2.066 0.0284
C3–H17 2.161 2.049 -0.0284
C4–H18 2.092 2.050 -0.0092
C6–H19 2.145 2.044 -0.0277
C7–H20 2.057 2.041 -0.0068
C10–H21 1.961 2.041 0.0313
C11–H22 2.002 2.042 0.0162